## Vibrations of CO/C=C/N(C)CCc1ccccc1, C12H17NO (calculated, isolated molecules, harmonic)

Vibrational wavenumbers, cm⁻¹: 22, 43, 64, 79, 93, 166, 196, 223, 248, 280, 289, 301, 352, 366, 411, 428, 471, 498, 505, 584, 599, 628, 710, 757, 776, 791, 837, 860, 912, 922, 955, 969, 987, 988, 1004, 1019, 1035, 1050, 1102, 1109, 1152, 1171, 1183, 1187, 1188, 1199, 1234, 1240, 1249, 1282, 1328, 1343, 1352, 1371, 1379, 1395, 1412, 1459, 1477, 1481, 1485, 1488, 1493, 1501, 1519, 1528, 1534, 1632, 1654, 1709, 2993, 3003, 3018, 3033, 3063, 3066, 3074, 3090, 3124, 3149, 3164, 3173, 3185, 3186, 3194, 3206, 3230
Zero-point energy: 707.1 kJ/mol
Entropy at 298.15 K (vibrations below 60 cm^-1 counted as 60): 492.5 J/(mol K)
Rotational constants (GHz): 1.204, 0.385, 0.346